Electron affinities of radicals (calculated, gas phase, 298.15 K, machine-learned potential, ±1.9 kJ/mol)

radical            anion               electron affinity (kJ/mol)
[S]C1COC(C2CC2)C1  [S-]C1COC(C2CC2)C1  229
[S]C1COC(Cl)C1     [S-]C1COC(Cl)C1     251